Computed proton affinities of COC(S)NC(=O)c1ccccc1 (gas phase, 298.15 K, machine-learned potential, ±2 kJ/mol)

ion formed: atom | proton affinity (kJ/mol)
- COC(S)NC(=[OH+])c1ccccc1: O | 914.9